Tautomeric equilibria, calculated (gas phase, 298.15 K, ±0.4 kcal/mol)

tautomer A	tautomer B	ΔH (A to B) (kcal/mol)	ΔG (A to B) (kcal/mol)
CC(C)C1=CCC(=O)S1	CC(C)c1ccc(O)s1	6.5	6.5
CCC1=CCC(=O)S1	CCc1ccc(O)s1	6.5	6.3